# Torsional profiles (calculated, gas phase, the rest relaxed at each angle, atoms numbered as in the SMILES, hydrogens last, machine-learned potential, ±0.004 eV)

## C/C(=N/O)C(F)F

C1-C2-C5-F6 angle (degrees): energy (eV)
-150: 0.189
-120: 0.059
-90: 0.009
-60: 0.000
-30: 0.008
0: 0.052
30: 0.008
60: 0.000
90: 0.009
120: 0.059
150: 0.189
180: 0.254

## CS[C@@H]1C(=O)OC[C@@H]1Cl

C1-S2-C3-C4 angle (degrees): energy (eV)
-150: 0.095
-120: 0.110
-90: 0.026
-60: 0.027
-30: 0.149
0: 0.144
30: 0.020
60: 0.060
90: 0.224
120: 0.304
150: 0.149
180: 0.046